Bonds broken and formed (computed, gas phase, 298.15 K, bond dissociation enthalpies in kJ/mol, machine-learned potential, ±2 kJ/mol)

OCCc1ccc(Cl)cc1 + BrBr -> OCCc1ccc(Cl)c(Br)c1 + Br: ΔH -35.3 kJ/mol
  broken: C-H in OCCc1ccc(Cl)cc1 478.7, Br-Br in BrBr 192.5
  formed: C-Br in OCCc1ccc(Cl)c(Br)c1 341.8, H-Br in Br 364.7

[N-]=[N+]=NC(=O)c1ccc(S)cc1 + [H][H] -> [N-]=[N+]=NC(=O)c1ccccc1 + S: ΔH -47.7 kJ/mol
  broken: C-S in [N-]=[N+]=NC(=O)c1ccc(S)cc1 369.8, H-H in [H][H] 435.4
  formed: C-H in [N-]=[N+]=NC(=O)c1ccccc1 472.4, S-H in S 380.5

[SiH3]c1ccc(-c2ccc(Cl)cc2)cc1 + C -> Cc1ccc(Cl)cc1 + [SiH3]c1ccccc1: ΔH 29.2 kJ/mol
  broken: C-C in [SiH3]c1ccc(-c2ccc(Cl)cc2)cc1 496.4, C-H in C 438.0
  formed: C-C in Cc1ccc(Cl)cc1 434.6, C-H in [SiH3]c1ccccc1 470.6